# Molecules in contact, computed (gas phase, best geometry found, against the relaxed molecules far apart, ±0.4 kJ/mol)

pair                         binding energy (kJ/mol)
NC(N)=O with FF              9
CSC with FC(F)F              16
C=COC[SiH3] with COC         19
CF with C[N+](=O)[O-]        19
PCBr with CC=O               20
O/C=C/CF with Clc1ccccc1     20
O=C(O)OCBr with C#N          30
CO[C@@H](Cl)CO with CC(=O)O  43